## Computed isomers (isolated molecules, 298.15 K)

### C11H7N7O3 (±4 kJ/mol)

isomer: enthalpy above the lowest of these (kJ/mol)
- O=C(Nc1nccnn1)c1nccc(Oc2cnoc2)n1: 0
- CO[C@@H](C#N)c1c(OC(=O)c2nc[nH]n2)cnnc1C#N: 16
- COC(=O)c1nnc2cnncc2c1/C=C/c1nnno1: 184

### C14H18OS (±1.1 kJ/mol)

- CCc1cccc2c1C[C@@H]1SCCCO[C@H]21: 0
- CCc1cccc2c1C[C@@H]1SCCCO[C@@H]21: 3